Calculated heats of reaction (isolated molecules, 298.15 K, ±2 kJ/mol)

reaction: type; ΔH (kJ/mol)
- Brc1cscc1Br + hydrogen chloride (Cl) -> Clc1cscc1Br + hydrogen bromide (Br): exchange of bromine for chlorine; 6.1
- Brc1cscc1Br + nitric acid (O[N+](=O)[O-]) -> O=[N+]([O-])c1scc(Br)c1Br + water (O): nitration of the aromatic ring with nitric acid; -89.6
- Brc1cscc1Br + chlorine (ClCl) -> Clc1scc(Br)c1Br + hydrogen chloride (Cl): chlorination of the aromatic ring; -102.0